Geometry of CN[C@@H]1[C@@H](CCCO)[C@@H]1SC, C8H17NOS, calculated (gas phase, Å, at the energy minimum):

28
CN[C@@H]1[C@@H](CCCO)[C@@H]1SC
H -1.1971 -2.3749 1.5315
C -0.9555 -0.4145 -0.2935
H 2.0594 0.4232 1.8299
H 1.6087 0.0338 -1.1625
H -3.7245 0.1418 -1.5661
H -0.5068 -1.2689 -0.7893
H 4.7672 -1.1661 -0.7173
H 4.1645 -0.7350 1.4914
S -2.3280 1.9956 -0.9374
H -3.2231 1.0945 -2.9876
N -2.0676 -0.7585 0.5391
H -0.9170 -0.8297 2.3437
H -0.2841 1.2740 0.9321
H 4.1211 0.7113 0.4678
H -2.5197 -1.5972 2.3961
C 1.4606 0.5886 -0.2345
H -2.5815 0.0887 0.7521
H 1.9010 1.5786 -0.3868
H -0.5596 0.8027 -2.1016
C -1.6493 -1.4124 1.7703
O 3.8318 -1.0882 -0.5266
H 1.7585 -1.1188 1.0407
C 2.1918 -0.1267 0.8947
C -0.0125 0.7151 0.0420
C -3.5533 1.1435 -1.9525
H -4.4735 1.7206 -1.8994
C -0.9845 0.8534 -1.1068
C 3.6730 -0.2745 0.6305

Rotational constants (GHz): 1.551, 0.420, 0.364